Calculated bond dissociation enthalpy by substituent (isolated molecules, 298.15 K, from a machine-learned potential, ±0.4 kcal/mol)

substituent	molecule	product	bond dissociation enthalpy (kcal/mol)
fluoro	CC(C)CF	[CH3] + C[CH]CF	89.0
nitro	CC(C)C[N+](=O)[O-]	[CH3] + C[CH]C[N+](=O)[O-]	88.9
methyl	CCC(C)C	C[CH]CC + [CH3]	87.9
vinyl	C=CCC(C)C	C=CC[CH]C + [CH3]	88.8
acetamido	CC(=O)NCC(C)C	C[CH]CNC(C)=O + [CH3]	89.2
trifluoromethyl	CC(C)CC(F)(F)F	[CH3] + C[CH]CC(F)(F)F	88.0
formyl	CC(C)CC=O	[CH3] + C[CH]CC=O	88.4
cyclopropyl	CC(C)CC1CC1	[CH3] + C[CH]CC1CC1	88.2
carbamoyl	CC(C)CC(N)=O	[CH3] + C[CH]CC(N)=O	88.5
benzyl	CC(C)CCc1ccccc1	[CH3] + C[CH]CCc1ccccc1	88.3
aminomethyl	CC(C)CCN	[CH3] + C[CH]CCN	87.6
methoxycarbonyl	COC(=O)CC(C)C	C[CH]CC(=O)OC + [CH3]	88.9
ethynyl	C#CCC(C)C	C#CC[CH]C + [CH3]	89.6
acetyl	CC(=O)CC(C)C	C[CH]CC(C)=O + [CH3]	88.6
H	isobutane (CC(C)C)	[CH3] + C[CH]C	88.2
carboxy	CC(C)CC(=O)O	[CH3] + C[CH]CC(=O)O	88.7
hydroxymethyl	CC(C)CCO	[CH3] + C[CH]CCO	87.6
bromo	CC(C)CBr	[CH3] + C[CH]CBr	85.4
cyano	CC(C)CC#N	[CH3] + C[CH]CC#N	90.2
acetoxy	CC(=O)OCC(C)C	C[CH]COC(C)=O + [CH3]	89.2